Geometry (calculated, gas phase, Å, at the energy minimum)

33
C9H16N6OS
C 2.07 -1.74 1.41
S 1.59 0.77 0.21
H -2.85 -1.58 0.38
H -0.54 0.38 2.21
H -0.08 0.29 -3.04
H 1.50 0.95 -2.64
N -1.61 3.67 -2.13
H 1.87 0.10 2.42
O 1.69 -2.72 2.03
C -0.10 -0.58 1.93
C 0.39 3.40 -1.67
C -0.15 2.19 -2.13
H -0.44 -2.11 0.48
C 1.37 -0.39 1.58
H 0.92 -0.98 -1.26
H -1.34 0.74 -0.14
H -2.37 -2.12 3.03
C 0.48 -0.01 -1.01
C -0.91 -0.22 -0.43
H -0.16 -1.25 2.78
H 1.39 3.63 -1.35
N -2.46 -2.47 2.09
C -0.91 -1.16 0.77
N 3.14 -1.76 0.59
N -0.56 4.33 -1.69
H 3.67 -2.61 0.51
H -1.54 -0.64 -1.22
H 3.40 -0.94 0.07
H -1.72 -3.15 1.95
H -2.50 4.12 -2.25
N -2.29 -1.37 1.19
C 0.48 0.84 -2.28
N -1.44 2.39 -2.41
SMILES: NN[C@H]1C[C@@H](Cc2cn[nH]n2)S[C@H](C(N)=O)C1

33
C9H16N6OS
C 1.38 -1.71 -1.00
H 0.26 1.49 -0.79
H -1.01 -0.97 0.51
C 2.18 -0.49 -0.57
C -2.23 0.26 -0.75
H -2.84 -0.56 -1.14
H 2.36 0.15 -1.43
N 1.45 -3.58 -2.55
N -3.91 2.35 1.78
H 0.45 -3.60 -2.48
C 0.11 0.82 0.06
C -2.94 0.90 0.39
C -0.86 -0.28 -0.33
C 2.16 -2.58 -1.97
H 3.15 -0.83 -0.20
H -3.15 3.10 -0.03
N 1.84 1.99 2.13
S -0.22 -1.24 -1.73
O 3.35 -2.43 -2.16
N -3.33 0.20 1.46
C -3.30 2.24 0.60
H -4.29 0.88 3.12
N -3.90 1.11 2.23
H -0.32 1.41 0.87
H -2.10 0.98 -1.55
C 1.46 0.29 0.52
H 1.29 -0.38 1.38
H 1.91 -4.15 -3.23
H 2.25 1.52 2.93
H 2.13 2.95 2.15
H 3.26 1.08 1.01
N 2.30 1.41 0.91
H 1.16 -2.33 -0.13
SMILES: NN[C@H]1C[C@@H](Cc2cn[nH]n2)S[C@@H](C(N)=O)C1

48
C14H26FN3O3S
H -3.75 0.31 -1.69
H -2.80 2.40 -3.55
C 1.65 -0.45 0.72
H 2.81 -2.87 0.57
H 3.50 -2.87 2.19
H 1.46 0.54 1.14
O -2.13 -0.67 -3.85
N 2.29 -1.23 1.78
C -1.50 1.61 1.00
H 2.35 0.81 -2.42
C 2.93 -0.37 2.76
H 3.34 -0.98 3.56
C 2.49 -0.23 -0.54
H -2.48 1.51 -5.01
C 3.25 -2.24 1.34
H -2.31 3.41 1.84
H -2.45 1.11 0.82
O -1.96 -1.70 3.23
H 1.71 1.70 -1.05
C -2.68 0.51 -1.82
H 4.18 -1.80 0.95
C 0.38 0.21 -1.82
H -1.78 -1.41 -1.56
F -2.37 3.50 -0.17
C -1.89 -0.49 -0.98
H -2.45 -0.77 -0.09
C 0.24 -1.00 0.40
S 0.30 -2.64 -0.43
H -0.13 0.93 -2.47
H -0.11 -0.48 2.53
O -0.54 1.31 0.02
H -0.74 3.62 1.01
H -1.16 1.33 2.00
H 2.67 -1.19 -1.03
C -0.49 0.00 -0.58
H 3.75 0.23 2.34
H 3.46 0.17 -0.25
N -1.47 -1.86 1.92
H 0.38 -3.34 0.70
C -1.70 3.10 0.99
H -2.66 -2.34 3.27
H -2.51 1.53 -1.50
H 0.43 -0.73 -2.38
N -2.56 1.54 -4.01
H 2.20 0.31 3.20
C 1.78 0.71 -1.49
C -2.42 0.38 -3.31
C -0.48 -1.10 1.72
SMILES: CN(C)[C@H]1CCC[C@](CCC(N)=O)(OCCF)[C@]1(S)/C=N/O